## Geometry (computed, isolated molecules, Å, at the energy minimum)

### C[C@H]1CC[C@H]2CCC[C@@H](P(C)C)[C@H]2C1, C13H25P

Rotational constants (GHz): 0.864, 0.438, 0.344

39
C13H25P
C 3.288 1.714 0.607
C 1.772 1.645 0.708
C 1.109 2.759 -0.095
C -0.412 2.682 -0.006
C -0.957 1.320 -0.438
C -0.854 1.101 -1.947
C -1.430 -0.252 -2.346
C -0.745 -1.383 -1.586
C -0.843 -1.174 -0.073
P -0.066 -2.598 0.829
C -0.526 -2.156 2.554
C -1.364 -3.867 0.532
C -0.272 0.190 0.351
C 1.252 0.285 0.248
H 3.760 0.925 1.193
H 3.604 1.593 -0.431
H 3.665 2.673 0.961
H 1.486 1.774 1.759
H 1.431 2.679 -1.137
H 1.455 3.731 0.263
H -0.710 2.867 1.031
H -0.868 3.468 -0.611
H -2.024 1.288 -0.187
H 0.188 1.156 -2.271
H -1.384 1.906 -2.461
H -1.329 -0.408 -3.422
H -2.500 -0.268 -2.121
H 0.307 -1.440 -1.881
H -1.196 -2.339 -1.860
H -1.909 -1.175 0.197
H -0.372 -3.026 3.192
H 0.112 -1.355 2.926
H -1.570 -1.843 2.630
H -2.366 -3.478 0.725
H -1.312 -4.227 -0.494
H -1.183 -4.717 1.189
H -0.529 0.344 1.406
H 1.714 -0.505 0.845
H 1.578 0.114 -0.782

### C[C@H]1CC[C@H]2CCC[C@@H](P(C)C)[C@@H]2C1, C13H25P

Rotational constants (GHz): 0.841, 0.461, 0.333

39
C13H25P
C 3.370 0.126 -0.463
C 2.492 -1.102 -0.237
C 2.479 -1.536 1.228
C 1.702 -0.560 2.102
C 0.274 -0.360 1.603
C -0.480 0.625 2.486
C -1.906 0.827 2.001
C -1.934 1.263 0.540
C -1.189 0.276 -0.364
P -1.215 0.848 -2.142
C -1.416 -0.752 -3.034
C -2.960 1.404 -2.325
C 0.256 0.093 0.137
C 1.060 -0.877 -0.729
H 4.395 -0.071 -0.147
H 3.387 0.397 -1.519
H 3.013 0.993 0.091
H 2.918 -1.918 -0.828
H 2.009 -2.522 1.301
H 3.502 -1.645 1.594
H 1.677 -0.917 3.134
H 2.207 0.411 2.124
H -0.241 -1.330 1.650
H 0.048 1.584 2.470
H -0.471 0.276 3.521
H -2.459 -0.112 2.103
H -2.421 1.567 2.617
H -1.469 2.251 0.448
H -2.969 1.368 0.217
H -1.701 -0.695 -0.313
H -1.680 -0.538 -4.069
H -2.208 -1.358 -2.590
H -0.492 -1.325 -3.032
H -3.154 1.535 -3.389
H -3.116 2.363 -1.837
H -3.673 0.678 -1.929
H 0.735 1.080 0.088
H 0.533 -1.838 -0.750
H 1.097 -0.509 -1.757

### C[C@H]1CC[C@H]2CCC[C@]2(C(=O)Nc2nnon2)[C@H]1N(C)N, C13H22N6O2

Rotational constants (GHz): 0.437, 0.263, 0.227

43
C13H22N6O2
C 1.475 -1.409 1.266
C 0.245 -0.687 1.821
C 0.667 0.558 2.615
C 1.104 1.722 1.729
C -0.015 2.009 0.750
C 0.097 3.218 -0.180
C -0.797 2.861 -1.390
C -1.410 1.484 -1.077
C -0.367 0.809 -0.155
C 0.804 0.422 -1.063
O 1.781 1.107 -1.259
N 0.603 -0.780 -1.722
C 1.533 -1.384 -2.519
N 1.404 -2.737 -2.788
N 2.358 -3.051 -3.544
O 3.114 -1.931 -3.780
N 2.568 -0.860 -3.113
C -0.842 -0.334 0.778
N -1.333 -1.539 0.073
C -1.596 -2.671 0.958
N -2.534 -1.178 -0.618
H 2.067 -1.788 2.099
H 1.216 -2.254 0.629
H 2.120 -0.745 0.692
H -0.226 -1.355 2.545
H 1.463 0.272 3.306
H -0.179 0.888 3.225
H 2.025 1.497 1.191
H 1.299 2.601 2.346
H -0.925 2.156 1.348
H 1.128 3.367 -0.491
H -0.238 4.122 0.328
H -1.574 3.602 -1.569
H -0.192 2.802 -2.293
H -2.337 1.588 -0.510
H -1.641 0.904 -1.966
H -0.112 -1.388 -1.310
H -1.691 0.088 1.343
H -2.045 -3.463 0.363
H -0.678 -3.053 1.393
H -2.292 -2.399 1.764
H -3.305 -1.143 0.050
H -2.742 -1.929 -1.265